Heats of reaction, calculated (gas phase, 298.15 K, ±3 kJ/mol):

| reaction | type | heat of reaction (kJ/mol) | Gibbs energy of reaction (kJ/mol) |
| --- | --- | --- | --- |
| ON=C(c1ccncc1)C(Cl)C1CO1 + hydrogen chloride (Cl) -> ON=C(CC1CO1)c1ccncc1 + chlorine (ClCl) | reverse of the chlorination of a saturated carbon | 103.3 | 102.1 |
| CC(CCl)=NO + chloroethane (CCCl) -> ON=C(CCl)CCCl + methane (C) | reverse of the exchange of groups with methane | -8.4 | 3.6 |
| ON=C(B(O)O)C(Cl)OC(F)(F)F + hydrogen chloride (Cl) -> ON=C(COC(F)(F)F)B(O)O + chlorine (ClCl) | reverse of the chlorination of a saturated carbon | 108.0 | 104.6 |
| CCc1ccc(F)cc1 + ON=CB(O)O -> ON=C(Cc1ccc(F)cc1)B(O)O + methane (C) | reverse of the exchange of groups with methane | -30.3 | -17.8 |